**Computed proton affinities (gas phase, 298.15 K, ±0.4 kcal/mol)**

CCOCSC:

| ion formed | atom | proton affinity (kcal/mol) |
| --- | --- | --- |
| CCOC[SH+]C | S | 200.4 |
| CC[OH+]CSC | O | 195.6 |

CCOC[N+](=O)[O-]:

| ion formed | atom | proton affinity (kcal/mol) |
| --- | --- | --- |
| CC[OH+]C[N+](=O)[O-] | O | 180.3 |

CCOCc1ccccc1:

| ion formed | atom | proton affinity (kcal/mol) |
| --- | --- | --- |
| CC[OH+]Cc1ccccc1 | O | 201.3 |

CN(C)COCBr:

| ion formed | atom | proton affinity (kcal/mol) |
| --- | --- | --- |
| C[NH+](C)COCBr | N | 224.6 |